Computed bonds broken and formed (isolated molecules, 298.15 K, bond dissociation enthalpies in kcal/mol, machine-learned potential, ±0.5 kcal/mol)

CC(C)C=CC=C=O + bromine (BrBr) -> CC(C=CC=C=O)CBr + hydrogen bromide (Br); broken C-H in CC(C)C=CC=C=O 101.9, Br-Br in bromine (BrBr) 46.0; formed C-Br in CC(C=CC=C=O)CBr 71.8, H-Br in hydrogen bromide (Br) 87.2; ΔH 147.9 - 159.0 = -11.1 kcal/mol